Effects of one substituent, computed (isolated molecules, 298.15 K, machine-learned potential, ±0.02 eV)

**Bond dissociation enthalpy**

substituent	molecule	product	bond dissociation enthalpy (eV)
hydroxy	C=CCCCO	[CH2]CC=C + [CH2]O	3.774
chloro	C=CCCCCl	[CH2]CC=C + [CH2]Cl	3.876
benzyl	C=CCCCCc1ccccc1	[CH2]CC=C + [CH2]Cc1ccccc1	3.896
acetoxy	C=CCCCOC(C)=O	[CH2]CC=C + [CH2]OC(C)=O	3.900
dimethoxyphosphoryl	C=CCCCP(=O)(OC)OC	[CH2]CC=C + [CH2]P(=O)(OC)OC	3.917

substituent	molecule	product	bond dissociation enthalpy (eV)
cyclopropyl	FC(F)C(c1ccccc1)C1CC1	FC(F)C(c1c[c]ccc1)C1CC1 + [H]	4.886
2-furyl	FC(F)C(c1ccccc1)c1ccco1	FC(F)C(c1c[c]ccc1)c1ccco1 + [H]	4.887
H	FC(F)Cc1ccccc1	FC(F)Cc1c[c]ccc1 + [H]	4.891
phenoxy	FC(F)C(Oc1ccccc1)c1ccccc1	FC(F)C(Oc1ccccc1)c1c[c]ccc1 + [H]	4.893
carboxy	O=C(O)C(c1ccccc1)C(F)F	O=C(O)C(c1c[c]ccc1)C(F)F + [H]	4.898

**Proton affinity**

substituent	molecule	product	proton affinity (eV)
nitro	N#CCOC(=O)C(N)[N+](=O)[O-]	N#CCOC(=[OH+])C(N)[N+](=O)[O-]	7.937
fluoro	N#CCOC(=O)C(N)F	N#CCOC(=[OH+])C(N)F	8.054
cyano	N#CCOC(=O)C(N)C#N	N#CCOC(=[OH+])C(N)C#N	8.078
trifluoromethyl	N#CCOC(=O)C(N)C(F)(F)F	N#CCOC(=[OH+])C(N)C(F)(F)F	8.231
methylsulfonyl	CS(=O)(=O)C(N)C(=O)OCC#N	CS(=O)(=O)C(N)C(=[OH+])OCC#N	8.299